Enthalpies of isomers, computed (isolated molecules, 298.15 K):

C9H12O2S (±0.5 kcal/mol):

| isomer | ΔH relative to the lowest isomer listed (kcal/mol) |
| --- | --- |
| Cc1ccc(CS(C)(=O)=O)cc1 | 0.0 |
| OCCSCOc1ccccc1 | 13.8 |
| COc1ccc(C[S@](C)=O)cc1 | 24.2 |
| C[S@](=O)COCc1ccccc1 | 29.5 |

C10H9NO (±0.2 kcal/mol):

| isomer | ΔH relative to the lowest isomer listed (kcal/mol) |
| --- | --- |
| C=C/C=C(/C=O)c1ccncc1 | 0.0 |
| C=C/C=C(\C=O)c1ccncc1 | 2.5 |

C7H8F2O3 (±0.2 kcal/mol):

| isomer | ΔH relative to the lowest isomer listed (kcal/mol) |
| --- | --- |
| O=C(O)C/C=C/C(=O)CC(F)F | 0.0 |
| O=C(O)C/C=C\C(=O)CC(F)F | 0.5 |

C6H9ClOSi (±0.4 kcal/mol):

| isomer | ΔH relative to the lowest isomer listed (kcal/mol) |
| --- | --- |
| ClC[SiH2]Cc1ccco1 | 0.0 |
| [SiH3]C[C@H](Cl)c1ccco1 | 6.9 |

C5H8F3NO4S (±0.6 kcal/mol):

| isomer | ΔH relative to the lowest isomer listed (kcal/mol) |
| --- | --- |
| CS(=O)(=O)CNC(=O)OCC(F)(F)F | 0.0 |
| CS(=O)(=O)CC(=O)NCOC(F)(F)F | 1.6 |
| CC(=O)OCNS(=O)(=O)CC(F)(F)F | 4.8 |
| CS(=O)(=O)[C@H](N)C(=O)OCC(F)(F)F | 11.0 |
| CS(=O)(=O)COC(=O)[C@H](N)C(F)(F)F | 13.8 |
| CS(=O)(=O)COC(=N)COC(F)(F)F | 26.4 |

C4H9NOS (±0.17 kcal/mol):

| isomer | ΔH relative to the lowest isomer listed (kcal/mol) |
| --- | --- |
| CC/N=C/[S@](C)=O | 0.0 |
| CC/N=C\[S@](C)=O | 2.0 |

C10H9F3N3O2P (±0.8 kcal/mol):

| isomer | ΔH relative to the lowest isomer listed (kcal/mol) |
| --- | --- |
| CP(C)c1c(OC(F)(F)F)nc(O)c2cncnc12 | 0.0 |
| CP(C)c1ncnc2c(O)c(OC(F)(F)F)ncc12 | 6.8 |

C7H9ClSi (±0.4 kcal/mol):

| isomer | ΔH relative to the lowest isomer listed (kcal/mol) |
| --- | --- |
| [SiH3]c1cccc(CCl)c1 | 0.0 |
| [SiH3]c1ccc(CCl)cc1 | 0.0 |